Relaxed molecules, computed positions (Å). Atoms in the order of the SMILES, hydrogens last

**CN(C)CC(=O)O/N=C\Br**

C1: at (1.946, 0.914, 1.150)
N2: at (1.755, -0.047, 0.076)
C3: at (2.040, 0.520, -1.232)
C4: at (0.501, -0.743, 0.141)
C5: at (-0.748, 0.104, -0.050)
O6: at (-0.813, 1.275, -0.249)
O7: at (-1.842, -0.738, 0.049)
N8: at (-3.048, -0.058, -0.118)
C9: at (-4.049, -0.827, -0.018)
Br10: at (-4.028, -2.675, 0.312)
H11: at (1.773, 0.422, 2.107)
H12: at (2.978, 1.260, 1.130)
H13: at (1.284, 1.783, 1.075)
H14: at (1.931, -0.255, -1.991)
H15: at (3.074, 0.862, -1.247)
H16: at (1.389, 1.362, -1.490)
H17: at (0.406, -1.241, 1.108)
H18: at (0.475, -1.528, -0.617)
H19: at (-5.027, -0.387, -0.135)

Bonds of each atom but hydrogen, with their lengths:
C1: N2 1.454, H11 1.090, H12 1.089, H13 1.095
N2: C1 1.454, C3 1.454, C4 1.436
C3: N2 1.454, H14 1.090, H15 1.089, H16 1.095
C4: N2 1.436, C5 1.521, H17 1.092, H18 1.092
C5: C4 1.521, O6 1.190, O7 1.384
O6: C5 1.190
O7: C5 1.384, N8 1.395
N8: O7 1.395, C9 1.266
C9: N8 1.266, Br10 1.877, H19 1.079
Br10: C9 1.877

Angles: C1–N2–C3 112°, C1–N2–C4 114°, C3–N2–C4 114°, N2–C4–C5 116°, C4–C5–O6 128°, C4–C5–O7 108°, O6–C5–O7 125°, C5–O7–N8 112°, O7–N8–C9 112°, N8–C9–Br10 127°

**C/C(=C/S)c1ccc(N)cc1**

C1: at (-1.715, -1.685, -1.712)
C2: at (-1.422, -0.280, -1.268)
C3: at (-2.132, 0.755, -1.731)
S4: at (-1.940, 2.452, -1.331)
C5: at (-0.317, -0.107, -0.291)
C6: at (-0.560, -0.144, 1.083)
C7: at (0.470, -0.001, 2.000)
C8: at (1.784, 0.185, 1.566)
N9: at (2.833, 0.263, 2.486)
C10: at (2.036, 0.225, 0.194)
C11: at (0.999, 0.080, -0.717)
H12: at (-1.972, -2.310, -0.855)
H13: at (-0.834, -2.131, -2.177)
H14: at (-2.538, -1.713, -2.423)
H15: at (-2.933, 0.593, -2.441)
H16: at (-0.912, 2.295, -0.487)
H17: at (-1.575, -0.279, 1.437)
H18: at (0.258, -0.037, 3.061)
H19: at (3.644, 0.752, 2.145)
H20: at (2.561, 0.598, 3.396)
H21: at (3.049, 0.368, -0.158)
H22: at (1.211, 0.122, -1.777)

Bonds of each atom but hydrogen, with their lengths:
C1: C2 1.502, H12 1.091, H13 1.091, H14 1.088
C2: C1 1.502, C3 1.338, C5 1.485
C3: C2 1.338, S4 1.754, H15 1.083
S4: C3 1.754, H16 1.339
C5: C2 1.485, C6 1.396, C11 1.396
C6: C5 1.396, C7 1.386, H17 1.083
C7: C6 1.386, C8 1.396, H18 1.083
C8: C7 1.396, N9 1.397, C10 1.396
N9: C8 1.397, H19 1.007, H20 1.007
C10: C8 1.396, C11 1.388, H21 1.082
C11: C5 1.396, C10 1.388, H22 1.082

Angles: C1–C2–C3 121°, C1–C2–C5 117°, C3–C2–C5 122°, C2–C3–S4 128°, C2–C5–C6 121°, C2–C5–C11 121°, C6–C5–C11 118°, C5–C6–C7 121°, C6–C7–C8 120°, C7–C8–N9 121°, C7–C8–C10 119°, N9–C8–C10 121°, C8–C10–C11 120°, C5–C11–C10 121°

**COc1ccc([C@H]2C[C@H]2/C=C\CC#N)cc1**

C1: at (0.451, -3.118, -3.655)
O2: at (-0.542, -3.189, -2.653)
C3: at (-0.701, -2.090, -1.867)
C4: at (0.065, -0.931, -1.970)
C5: at (-0.183, 0.136, -1.109)
C6: at (-1.186, 0.072, -0.146)
C7: at (-1.427, 1.242, 0.743)
C8: at (-1.872, 1.080, 2.160)
C9: at (-0.463, 1.543, 1.886)
C10: at (0.654, 0.618, 2.132)
C11: at (1.940, 0.972, 2.203)
C12: at (2.429, 2.390, 2.010)
C13: at (2.216, 2.844, 0.633)
N14: at (2.020, 3.174, -0.458)
C15: at (-1.946, -1.096, -0.061)
C16: at (-1.710, -2.167, -0.907)
H17: at (0.246, -2.309, -4.358)
H18: at (1.443, -2.976, -3.222)
H19: at (0.418, -4.069, -4.177)
H20: at (0.852, -0.844, -2.703)
H21: at (0.423, 1.030, -1.188)
H22: at (-1.784, 2.130, 0.240)
H23: at (-2.572, 1.794, 2.565)
H24: at (-1.977, 0.073, 2.539)
H25: at (-0.259, 2.593, 2.039)
H26: at (0.406, -0.432, 2.231)
H27: at (2.695, 0.216, 2.365)
H28: at (3.491, 2.464, 2.231)
H29: at (1.913, 3.084, 2.675)
H30: at (-2.738, -1.165, 0.673)
H31: at (-2.299, -3.072, -0.847)

Bonds of each atom but hydrogen, with their lengths:
C1: O2 1.412, H17 1.091, H18 1.092, H19 1.085
O2: C1 1.412, C3 1.360
C3: O2 1.360, C4 1.393, C16 1.395
C4: C3 1.393, C5 1.393, H20 1.079
C5: C4 1.393, C6 1.392, H21 1.083
C6: C5 1.392, C7 1.489, C15 1.396
C7: C6 1.489, C8 1.494, C9 1.525, H22 1.081
C8: C7 1.494, C9 1.508, H23 1.079, H24 1.081
C9: C7 1.525, C8 1.508, C10 1.471, H25 1.081
C10: C9 1.471, C11 1.336, H26 1.083
C11: C10 1.336, C12 1.512, H27 1.081
C12: C11 1.512, C13 1.465, H28 1.087, H29 1.091
C13: C12 1.465, N14 1.157
N14: C13 1.157
C15: C6 1.396, C16 1.385, H30 1.082
C16: C3 1.395, C15 1.385, H31 1.081

Angles: C1–O2–C3 117°, O2–C3–C4 124°, O2–C3–C16 116°, C4–C3–C16 120°, C3–C4–C5 120°, C4–C5–C6 121°, C5–C6–C7 120°, C5–C6–C15 118°, C7–C6–C15 122°, C6–C7–C8 122°, C6–C7–C9 120°, C8–C7–C9 60°, C7–C8–C9 61°, C7–C9–C8 59°, C7–C9–C10 119°, C8–C9–C10 119°, C9–C10–C11 125°, C10–C11–C12 124°, C11–C12–C13 111°, C12–C13–N14 178°, C6–C15–C16 121°, C3–C16–C15 120°

**CS[C@H]1C=CC=CC1=O**

C1: at (-2.279, -1.287, -1.064)
S2: at (-1.292, 0.209, -1.241)
C3: at (0.327, -0.383, -0.605)
C4: at (1.299, 0.701, -0.922)
C5: at (1.695, 1.573, 0.017)
C6: at (1.224, 1.462, 1.390)
C7: at (0.460, 0.431, 1.799)
C8: at (0.131, -0.657, 0.871)
O9: at (-0.299, -1.732, 1.254)
H10: at (-1.883, -2.086, -1.686)
H11: at (-3.278, -1.023, -1.404)
H12: at (-2.318, -1.610, -0.027)
H13: at (0.559, -1.316, -1.118)
H14: at (1.626, 0.795, -1.949)
H15: at (2.370, 2.378, -0.236)
H16: at (1.517, 2.228, 2.095)
H17: at (0.139, 0.318, 2.825)

Bonds of each atom but hydrogen, with their lengths:
C1: S2 1.801, H10 1.087, H11 1.088, H12 1.087
S2: C1 1.801, C3 1.837
C3: S2 1.837, C4 1.490, C8 1.514, H13 1.090
C4: C3 1.490, C5 1.341, H14 1.082
C5: C4 1.341, C6 1.456, H15 1.081
C6: C5 1.456, C7 1.347, H16 1.081
C7: C6 1.347, C8 1.467, H17 1.081
C8: C3 1.514, C7 1.467, O9 1.220
O9: C8 1.220

Angles: C1–S2–C3 100°, S2–C3–C4 105°, S2–C3–C8 106°, C4–C3–C8 115°, C3–C4–C5 121°, C4–C5–C6 121°, C5–C6–C7 122°, C6–C7–C8 120°, C3–C8–C7 117°, C3–C8–O9 121°, C7–C8–O9 122°

**O=C(O)[C@H](c1ccccc1)c1ccncc1**

O1: at (2.486, 0.761, 1.108)
C2: at (1.563, 0.218, 1.654)
O3: at (1.666, -0.355, 2.868)
C4: at (0.169, 0.054, 1.084)
C5: at (0.127, -1.113, 0.111)
C6: at (-1.046, -1.862, 0.026)
C7: at (-1.153, -2.909, -0.880)
C8: at (-0.083, -3.220, -1.713)
C9: at (1.089, -2.479, -1.632)
C10: at (1.196, -1.429, -0.726)
C11: at (-0.318, 1.339, 0.449)
C12: at (0.261, 1.865, -0.702)
C13: at (-0.248, 3.044, -1.227)
N14: at (-1.276, 3.718, -0.700)
C15: at (-1.824, 3.205, 0.402)
C16: at (-1.384, 2.033, 1.009)
H17: at (2.584, -0.241, 3.146)
H18: at (-0.491, -0.185, 1.917)
H19: at (-1.880, -1.621, 0.672)
H20: at (-2.068, -3.482, -0.933)
H21: at (-0.163, -4.037, -2.417)
H22: at (1.925, -2.717, -2.274)
H23: at (2.114, -0.861, -0.669)
H24: at (1.094, 1.373, -1.181)
H25: at (0.189, 3.472, -2.119)
H26: at (-2.657, 3.755, 0.821)
H27: at (-1.871, 1.672, 1.904)

Bonds of each atom but hydrogen, with their lengths:
O1: C2 1.202
C2: O1 1.202, O3 1.346, C4 1.515
O3: C2 1.346, H17 0.966
C4: C2 1.515, C5 1.520, C11 1.514, H18 1.089
C5: C4 1.520, C6 1.394, C10 1.394
C6: C5 1.394, C7 1.389, H19 1.082
C7: C6 1.389, C8 1.391, H20 1.081
C8: C7 1.391, C9 1.389, H21 1.081
C9: C8 1.389, C10 1.391, H22 1.081
C10: C5 1.394, C9 1.391, H23 1.081
C11: C4 1.514, C12 1.392, C16 1.390
C12: C11 1.392, C13 1.387, H24 1.080
C13: C12 1.387, N14 1.337, H25 1.082
N14: C13 1.337, C15 1.333
C15: N14 1.333, C16 1.391, H26 1.083
C16: C11 1.390, C15 1.391, H27 1.081

Angles: O1–C2–O3 123°, O1–C2–C4 126°, O3–C2–C4 111°, C2–C4–C5 110°, C2–C4–C11 111°, C5–C4–C11 112°, C4–C5–C6 118°, C4–C5–C10 122°, C6–C5–C10 119°, C5–C6–C7 121°, C6–C7–C8 120°, C7–C8–C9 120°, C8–C9–C10 120°, C5–C10–C9 120°, C4–C11–C12 122°, C4–C11–C16 120°, C12–C11–C16 118°, C11–C12–C13 119°, C12–C13–N14 124°, C13–N14–C15 117°, N14–C15–C16 124°, C11–C16–C15 119°

**C=C/C=C\C(=O)P(C)C**

C1: at (3.981, -0.387, 0.560)
C2: at (2.703, -0.005, 0.425)
C3: at (1.959, -0.305, -0.784)
C4: at (0.676, 0.010, -1.054)
C5: at (-0.254, 0.728, -0.154)
O6: at (0.098, 1.346, 0.837)
P7: at (-2.035, 0.706, -0.684)
C8: at (-2.320, -1.115, -0.643)
C9: at (-2.788, 1.212, 0.901)
H10: at (4.541, -0.172, 1.458)
H11: at (4.491, -0.922, -0.230)
H12: at (2.198, 0.539, 1.208)
H13: at (2.507, -0.856, -1.543)
H14: at (0.259, -0.309, -2.002)
H15: at (-2.003, -1.559, 0.300)
H16: at (-3.386, -1.296, -0.780)
H17: at (-1.792, -1.598, -1.463)
H18: at (-3.871, 1.113, 0.827)
H19: at (-2.418, 0.612, 1.732)
H20: at (-2.546, 2.255, 1.091)

Bonds of each atom but hydrogen, with their lengths:
C1: C2 1.341, H10 1.080, H11 1.082
C2: C1 1.341, C3 1.451, H12 1.079
C3: C2 1.451, C4 1.348, H13 1.086
C4: C3 1.348, C5 1.480, H14 1.084
C5: C4 1.480, O6 1.220, P7 1.858
O6: C5 1.220
P7: C5 1.858, C8 1.844, C9 1.826
C8: P7 1.844, H15 1.089, H16 1.090, H17 1.088
C9: P7 1.826, H18 1.090, H19 1.090, H20 1.087

Angles: C1–C2–C3 121°, C2–C3–C4 127°, C3–C4–C5 126°, C4–C5–O6 124°, C4–C5–P7 115°, O6–C5–P7 121°, C5–P7–C8 99°, C5–P7–C9 98°, C8–P7–C9 101°